## Computed dissociation curves (isolated molecules, molecules kept rigid in the shapes that they have in contact, zero with the same shapes far apart, ±0.004 eV)

### O=C(S)CCCl and CO, S···O

| distance (Å) | energy (eV) |
| --- | --- |
| 2.88 | -0.179 |
| 3.08 | -0.313 |
| 3.28 | -0.345 |
| 3.48 | -0.326 |
| 3.68 | -0.286 |
| 3.98 | -0.220 |
| 4.28 | -0.162 |
| 4.78 | -0.095 |
| 5.28 | -0.057 |
| 6.28 | -0.023 |
| 7.28 | -0.011 |
| 9.28 | -0.003 |

### N#CC/C=N/O and C#C, H···C

| distance (Å) | energy (eV) |
| --- | --- |
| 1.87 | -0.070 |
| 2.07 | -0.163 |
| 2.27 | -0.184 |
| 2.47 | -0.172 |
| 2.67 | -0.148 |
| 2.97 | -0.110 |
| 3.27 | -0.079 |
| 3.77 | -0.044 |
| 4.27 | -0.025 |
| 5.27 | -0.009 |
| 6.27 | -0.004 |
| 8.27 | -0.001 |